## Calculated reaction thermochemistry (isolated molecules, 298.15 K, ±4 kJ/mol)

reaction	type	ΔH (kJ/mol)
CCC1(NOC=Nc2nnoc2C(=O)OC)CCCC1 + chlorine, ClCl ⇌ CCC1(NOC=Nc2nnoc2C(=O)OC)CCCC1Cl + hydrogen chloride, Cl	chlorination of a saturated carbon	-118
CCC1(NOC=Nc2nnoc2C(=O)OC)CCCC1 + water, O ⇌ CCC1(NOC=Nc2nnoc2C(=O)O)CCCC1 + methanol, CO	hydrolysis of the C(=O)-O bond	28
CCC1(NOC=Nc2nnoc2C(=O)OC)CCCC1 + hydrogen, [H][H] ⇌ CCC1(NOCNc2nnoc2C(=O)OC)CCCC1	hydrogenation of the C=N bond	-76
CCC1(NOC=Nc2nnoc2C(=O)OC)CCCC1 + methane, C ⇌ CCC1(NOC=Nc2nnoc2C)CCCC1 + methyl formate, COC=O	exchange of groups with methane	5